Conformers, computed (gas phase, atoms numbered as in the SMILES, hydrogens last, machine-learned potential, ±0.1 kcal/mol):

CCO[C@H]1NCC[C@H]2C[C@H](C(F)F)[C@@](Cl)(Br)[C@H]([N+](=O)[O-])[C@@H]21:

| conformer | shape | relative energy (kcal/mol) |
| --- | --- | --- |
| 1 | C1-C2-O3-C4 180°; C2-O3-C4-N5 74°; C9-C10-C11-F12 62°; C14-C17-N18-O19 91° | 0.00 |
| 2 | C1-C2-O3-C4 81°; C2-O3-C4-N5 68°; C9-C10-C11-F12 107°; C14-C17-N18-O19 -60° | 0.34 |
| 3 | C1-C2-O3-C4 170°; C2-O3-C4-N5 81°; C9-C10-C11-F12 62°; C14-C17-N18-O19 -87° | 1.51 |
| 4 | C1-C2-O3-C4 -108°; C2-O3-C4-N5 69°; C9-C10-C11-F12 63°; C14-C17-N18-O19 90° | 1.54 |

N#C[P@H]Cc1ccc(C(F)(F)F)cc1:

| conformer | shape | relative energy (kcal/mol) |
| --- | --- | --- |
| 1 | C2-P3-C4-C5 -57°; P3-C4-C5-C6 -88°; C7-C8-C9-F10 154° | 0.00 |
| 2 | C2-P3-C4-C5 75°; P3-C4-C5-C6 -92°; C7-C8-C9-F10 150° | 0.38 |
| 3 | C2-P3-C4-C5 -167°; P3-C4-C5-C6 -84°; C7-C8-C9-F10 -91° | 0.60 |

COc1ccc([C@H]2CC[C@H](C(N)=O)C2)cc1:

| conformer | shape | relative energy (kcal/mol) |
| --- | --- | --- |
| 1 | C1-O2-C3-C4 179°; C5-C6-C7-C8 -56°; C9-C10-C11-N12 145°; C10-C11-N12-H28 172° | 0.00 |
| 2 | C1-O2-C3-C4 -1°; C5-C6-C7-C8 -58°; C9-C10-C11-N12 143°; C10-C11-N12-H28 174° | 0.22 |
| 3 | C1-O2-C3-C4 180°; C5-C6-C7-C8 123°; C9-C10-C11-N12 90°; C10-C11-N12-H28 -172° | 0.42 |
| 4 | C1-O2-C3-C4 1°; C5-C6-C7-C8 179°; C9-C10-C11-N12 87°; C10-C11-N12-H28 -174° | 0.85 |
| 5 | C1-O2-C3-C4 180°; C5-C6-C7-C8 -54°; C9-C10-C11-N12 86°; C10-C11-N12-H28 -174° | 0.86 |

COc1ccc([C@H]2CC[C@@H](C(N)=O)C2)cc1:

| conformer | shape | relative energy (kcal/mol) |
| --- | --- | --- |
| 1 | C1-O2-C3-C4 180°; C5-C6-C7-C8 -63°; C9-C10-C11-N12 -93°; C10-C11-N12-H28 173° | 0.00 |
| 2 | C1-O2-C3-C4 -179°; C5-C6-C7-C8 117°; C9-C10-C11-N12 -92°; C10-C11-N12-H28 -7° | 0.03 |

Sc1ccnc(Cc2ccccc2)n1:

| conformer | shape | relative energy (kcal/mol) |
| --- | --- | --- |
| 1 | H15-S1-C2-C3 179°; N5-C6-C7-C8 -91°; C6-C7-C8-C9 -90° | 0.00 |
| 2 | H15-S1-C2-C3 179°; N5-C6-C7-C8 -93°; C6-C7-C8-C9 85° | 0.01 |
| 3 | H15-S1-C2-C3 -179°; N5-C6-C7-C8 94°; C6-C7-C8-C9 84° | 0.03 |
| 4 | H15-S1-C2-C3 1°; N5-C6-C7-C8 -91°; C6-C7-C8-C9 -86° | 0.89 |
| 5 | H15-S1-C2-C3 1°; N5-C6-C7-C8 92°; C6-C7-C8-C9 -79° | 0.93 |

NCCC(=S)c1ccncc1:

| conformer | shape | relative energy (kcal/mol) |
| --- | --- | --- |
| 1 | H12-N1-C2-C3 -74°; N1-C2-C3-C4 64°; C2-C3-C4-S5 68°; C3-C4-C6-C7 -152° | 0.00 |
| 2 | H12-N1-C2-C3 -67°; N1-C2-C3-C4 -175°; C2-C3-C4-S5 -92°; C3-C4-C6-C7 -6° | 0.67 |
| 3 | H12-N1-C2-C3 -66°; N1-C2-C3-C4 -176°; C2-C3-C4-S5 -106°; C3-C4-C6-C7 -165° | 0.68 |
| 4 | H12-N1-C2-C3 64°; N1-C2-C3-C4 -65°; C2-C3-C4-S5 114°; C3-C4-C6-C7 152° | 1.11 |